# Conformers (calculated, gas phase, atoms numbered as in the SMILES, hydrogens last, ±0.1 kcal/mol)

## NCCC(=O)/C=C(\O)c1ccc(F)cc1

conformer,shape,ΔE (kcal/mol)
1,H16-N1-C2-C3 169°; N1-C2-C3-C4 66°; C2-C3-C4-O5 10°; C3-C4-C6-C7 -179°; C6-C7-O8-H23 0°; hydrogen bond O8-H···O5 1.63 Å,0.00
2,H16-N1-C2-C3 61°; N1-C2-C3-C4 -64°; C2-C3-C4-O5 -9°; C3-C4-C6-C7 179°; C6-C7-O8-H23 0°; hydrogen bond O8-H···O5 1.63 Å,0.72
3,H16-N1-C2-C3 -58°; N1-C2-C3-C4 -65°; C2-C3-C4-O5 -5°; C3-C4-C6-C7 180°; C6-C7-O8-H23 0°; hydrogen bond O8-H···O5 1.62 Å,0.74
4,H16-N1-C2-C3 -172°; N1-C2-C3-C4 -66°; C2-C3-C4-O5 -83°; C3-C4-C6-C7 -177°; C6-C7-O8-H23 0°; hydrogen bond O8-H···O5 1.60 Å,1.09
5,H16-N1-C2-C3 -176°; N1-C2-C3-C4 176°; C2-C3-C4-O5 -4°; C3-C4-C6-C7 179°; C6-C7-O8-H23 0°; hydrogen bond O8-H···O5 1.63 Å,1.59

## NCCC(=O)/C=C/O

conformer,shape,ΔE (kcal/mol)
1,H9-N1-C2-C3 -171°; N1-C2-C3-C4 -67°; C2-C3-C4-O5 -4°; C3-C4-C6-C7 180°; C6-C7-O8-H17 0°,0.00
2,H9-N1-C2-C3 171°; N1-C2-C3-C4 67°; C2-C3-C4-O5 2°; C3-C4-C6-C7 179°; C6-C7-O8-H17 180°,0.62
3,H9-N1-C2-C3 58°; N1-C2-C3-C4 65°; C2-C3-C4-O5 4°; C3-C4-C6-C7 179°; C6-C7-O8-H17 0°,0.81
4,H9-N1-C2-C3 70°; N1-C2-C3-C4 178°; C2-C3-C4-O5 2°; C3-C4-C6-C7 1°; C6-C7-O8-H17 0°,1.75

## Nc1ccc(/C(O)=C\C(=O)CB(O)O)cc1

conformer,shape,ΔE (kcal/mol)
1,H17-N1-C2-C3 158°; C4-C5-C6-O7 -138°; C5-C6-O7-H21 -174°; C6-C8-C9-O10 -155°; C8-C9-C11-B12 -137°; hydrogen bond O14-H···O10 1.91 Å,0.00
2,H17-N1-C2-C3 160°; C4-C5-C6-O7 -50°; C5-C6-O7-H21 -12°; C6-C8-C9-O10 161°; C8-C9-C11-B12 -136°; hydrogen bond O13-H···O10 1.86 Å,0.59
3,H17-N1-C2-C3 24°; C4-C5-C6-O7 44°; C5-C6-O7-H21 11°; C6-C8-C9-O10 -4°; C8-C9-C11-B12 -138°; hydrogen bond O14-H···O10 1.88 Å,2.70
4,H17-N1-C2-C3 -25°; C4-C5-C6-O7 43°; C5-C6-O7-H21 11°; C6-C8-C9-O10 -3°; C8-C9-C11-B12 -136°; hydrogen bond O14-H···O10 1.89 Å,2.99

## Nc1ccc(/C(O)=C/C(=O)CC(F)F)cc1

conformer,shape,ΔE (kcal/mol)
1,H17-N1-C2-C3 -24°; C4-C5-C6-O7 179°; C5-C6-O7-H21 -180°; C6-C8-C9-O10 -1°; C8-C9-C11-C12 129°; hydrogen bond O7-H···O10 1.60 Å,0.00
2,H17-N1-C2-C3 159°; C4-C5-C6-O7 9°; C5-C6-O7-H21 -179°; C6-C8-C9-O10 0°; C8-C9-C11-C12 132°; hydrogen bond O7-H···O10 1.60 Å,0.02
3,H17-N1-C2-C3 24°; C4-C5-C6-O7 8°; C5-C6-O7-H21 -179°; C6-C8-C9-O10 -1°; C8-C9-C11-C12 137°; hydrogen bond O7-H···O10 1.60 Å,0.03

## Nc1ccc(/C(O)=C\C(=O)CC(F)F)cc1

conformer,shape,ΔE (kcal/mol)
1,H17-N1-C2-C3 -159°; C4-C5-C6-O7 -138°; C5-C6-O7-H21 -174°; C6-C8-C9-O10 -157°; C8-C9-C11-C12 -150°,0.00
2,H17-N1-C2-C3 -159°; C4-C5-C6-O7 -133°; C5-C6-O7-H21 11°; C6-C8-C9-O10 0°; C8-C9-C11-C12 155°,0.05
3,H17-N1-C2-C3 158°; C4-C5-C6-O7 45°; C5-C6-O7-H21 -174°; C6-C8-C9-O10 -162°; C8-C9-C11-C12 132°,0.22
4,H17-N1-C2-C3 158°; C4-C5-C6-O7 -135°; C5-C6-O7-H21 -173°; C6-C8-C9-O10 -161°; C8-C9-C11-C12 130°,0.30

## Nc1ccc(/C(O)=C/C(=O)CC2CC2)cc1

conformer,shape,ΔE (kcal/mol)
1,H17-N1-C2-C3 -25°; C4-C5-C6-O7 173°; C5-C6-O7-H21 180°; C6-C8-C9-O10 0°; C8-C9-C11-C12 -26°; hydrogen bond O7-H···O10 1.59 Å,0.00
2,H17-N1-C2-C3 -25°; C4-C5-C6-O7 169°; C5-C6-O7-H21 179°; C6-C8-C9-O10 -1°; C8-C9-C11-C12 -79°; hydrogen bond O7-H···O10 1.60 Å,0.00
3,H17-N1-C2-C3 25°; C4-C5-C6-O7 172°; C5-C6-O7-H21 -180°; C6-C8-C9-O10 0°; C8-C9-C11-C12 -123°; hydrogen bond O7-H···O10 1.59 Å,0.12
4,H17-N1-C2-C3 -24°; C4-C5-C6-O7 -7°; C5-C6-O7-H21 180°; C6-C8-C9-O10 0°; C8-C9-C11-C12 -169°; hydrogen bond O7-H···O10 1.61 Å,0.13